Enthalpies of isomers, computed (isolated molecules, 298.15 K)

C7H11ClO3 (±0.9 kJ/mol)

isomer: relative enthalpy (kJ/mol)
COC(=O)[C@H]1CCC[C@@H](Cl)O1: 13.1
COC(=O)[C@H]1CCC[C@H](Cl)O1: 0.0

C5H7ClO2 (±0.8 kJ/mol)

O=C(O)[C@H]1C[C@H]1CCl: 1.4
O=C(O)[C@H]1C[C@@H]1CCl: 0.0

C12H15NO2 (±1 kJ/mol)

CC(C)[C@H]1C(=O)OC[C@H]1c1ccncc1: 5.8
CC(C)[C@H]1C(=O)OC[C@@H]1c1ccncc1: 0.0

C8H13ClO2 (±2 kJ/mol)

COC(=O)[C@H]1CC[C@@H](CCl)C1: 72.9
CC(=O)O[C@H]1CC[C@H](CCl)C1: 53.7
O=C(O)C[C@H]1CC[C@@H](CCl)C1: 29.6
CC(=O)O[C@@H]1CC[C@@H](Cl)CC1: 24.6
O=C(O)[C@@H]1CC[C@@H](CCl)CC1: 9.7
O=C(O)C[C@@H]1CC[C@@H](Cl)CC1: 0.0

C15H12O (±3 kJ/mol)

C#CCc1cccc(Oc2ccccc2)c1: 211.4
C#Cc1cccc(OCc2ccccc2)c1: 208.5
c1ccc(Cc2ccc3ccoc3c2)cc1: 32.6
c1ccc(Cc2cc3ccccc3o2)cc1: 18.6
Cc1ccc2cc(-c3ccccc3)oc2c1: 2.2
Cc1cc2ccc(-c3ccccc3)cc2o1: 0.0

C12H20N6OSi (±1.3 kJ/mol)

C[Si](C)(C)[C@]1(C#N)CCC[C@@H](NC(=O)c2nn[nH]n2)C1: 3.5
C[Si](C)(C)[C@]1(C#N)CCC[C@H](NC(=O)c2nn[nH]n2)C1: 0.0